**Conformers, computed (isolated molecules, atoms numbered as in the SMILES, hydrogens last, ±0.4 kJ/mol)**

COP(=O)(OC)Oc1cccc(C[N+](=O)[O-])c1

{"conformer": "1", "shape": "C1-O2-P3-O4 41°; O2-P3-O5-C6 171°; O2-P3-O7-C8 -76°; P3-O7-C8-C9 125°; C11-C12-C13-N14 81°", "energy_above_the_lowest_kj_per_mol": 0.00}
{"conformer": "2", "shape": "C1-O2-P3-O4 -2°; O2-P3-O5-C6 -50°; O2-P3-O7-C8 -60°; P3-O7-C8-C9 151°; C11-C12-C13-N14 -90°", "energy_above_the_lowest_kj_per_mol": 0.37}
{"conformer": "3", "shape": "C1-O2-P3-O4 41°; O2-P3-O5-C6 -90°; O2-P3-O7-C8 -179°; P3-O7-C8-C9 -57°; C11-C12-C13-N14 95°", "energy_above_the_lowest_kj_per_mol": 0.65}
{"conformer": "4", "shape": "C1-O2-P3-O4 -41°; O2-P3-O5-C6 -169°; O2-P3-O7-C8 71°; P3-O7-C8-C9 51°; C11-C12-C13-N14 92°", "energy_above_the_lowest_kj_per_mol": 0.85}
{"conformer": "5", "shape": "C1-O2-P3-O4 -177°; O2-P3-O5-C6 172°; O2-P3-O7-C8 -75°; P3-O7-C8-C9 -177°; C11-C12-C13-N14 -83°", "energy_above_the_lowest_kj_per_mol": 2.56}

COP(=O)(OC)c1cccc(CCN)c1

{"conformer": "1", "shape": "C1-O2-P3-O4 45°; O2-P3-O5-C6 -74°; O2-P3-C7-C8 129°; C10-C11-C12-C13 96°; C11-C12-C13-N14 -63°", "energy_above_the_lowest_kj_per_mol": 0.00}
{"conformer": "2", "shape": "C1-O2-P3-O4 52°; O2-P3-O5-C6 172°; O2-P3-C7-C8 -127°; C10-C11-C12-C13 82°; C11-C12-C13-N14 64°", "energy_above_the_lowest_kj_per_mol": 0.10}
{"conformer": "3", "shape": "C1-O2-P3-O4 50°; O2-P3-O5-C6 172°; O2-P3-C7-C8 60°; C10-C11-C12-C13 99°; C11-C12-C13-N14 -62°", "energy_above_the_lowest_kj_per_mol": 0.10}
{"conformer": "4", "shape": "C1-O2-P3-O4 -50°; O2-P3-O5-C6 -171°; O2-P3-C7-C8 131°; C10-C11-C12-C13 100°; C11-C12-C13-N14 -64°", "energy_above_the_lowest_kj_per_mol": 0.85}
{"conformer": "5", "shape": "C1-O2-P3-O4 -52°; O2-P3-O5-C6 -171°; O2-P3-C7-C8 -52°; C10-C11-C12-C13 80°; C11-C12-C13-N14 61°", "energy_above_the_lowest_kj_per_mol": 0.96}